# Electron affinities of radicals (calculated, gas phase, 298.15 K, machine-learned potential, ±2 kJ/mol)

radical: anion | electron affinity (kJ/mol)
- COC(=O)[C]1CCC(C=O)C(S)C1: COC(=O)[C-]1CCC(C=O)C(S)C1 | 195
- COC(=O)C1CC[C](C=O)C(S)C1: COC(=O)C1CC[C-](C=O)C(S)C1 | 205
- COC(=O)C1CCC(C=O)C([S])C1: COC(=O)C1CCC(C=O)C([S-])C1 | 259
- COC(=O)[C]1CCC(CO)C(CN)C1: COC(=O)[C-]1CCC(CO)C(CN)C1 | 159
- COC(=O)C1CCC(C[O])C(CN)C1: COC(=O)C1CCC(C[O-])C(CN)C1 | 215
- COC(=O)[C]1CCC(CO)C(CO)C1: COC(=O)[C-]1CCC(CO)C(CO)C1 | 156
- COC(=O)C1CCC(C[O])C(CO)C1: COC(=O)C1CCC(C[O-])C(CO)C1 | 272
- COC(=O)C1CCC(CO)C(C[O])C1: COC(=O)C1CCC(CO)C(C[O-])C1 | 282